Bond dissociation enthalpies, computed (isolated molecules, 298.15 K, ±0.02 eV)

CSCC(F)CC(C)=O

{"bond": "C-F", "radicals_formed": "CSC[CH]CC(C)=O + [F]", "bond_dissociation_enthalpy_ev": 4.871}
{"bond": "C-H", "radicals_formed": "CSC[C](F)CC(C)=O + [H]", "bond_dissociation_enthalpy_ev": 4.243}
{"bond": "C-H", "radicals_formed": "[CH2]C(=O)CC(F)CSC + [H]", "bond_dissociation_enthalpy_ev": 4.186}
{"bond": "C-H", "radicals_formed": "CS[CH]C(F)CC(C)=O + [H]", "bond_dissociation_enthalpy_ev": 4.089}
{"bond": "C-H", "radicals_formed": "CSCC(F)[CH]C(C)=O + [H]", "bond_dissociation_enthalpy_ev": 4.086}
{"bond": "C-H", "radicals_formed": "[CH2]SCC(F)CC(C)=O + [H]", "bond_dissociation_enthalpy_ev": 4.083}
{"bond": "C-C", "radicals_formed": "CSCC(F)C[C]=O + [CH3]", "bond_dissociation_enthalpy_ev": 3.724}
{"bond": "C-C", "radicals_formed": "CSC[CH]F + [CH2]C(C)=O", "bond_dissociation_enthalpy_ev": 3.705}
{"bond": "C-C", "radicals_formed": "[CH2]C(F)CSC + C[C]=O", "bond_dissociation_enthalpy_ev": 3.701}
{"bond": "C-C", "radicals_formed": "[CH2]SC + CC(=O)C[CH]F", "bond_dissociation_enthalpy_ev": 3.682}
{"bond": "C-S", "radicals_formed": "C[S] + [CH2]C(F)CC(C)=O", "bond_dissociation_enthalpy_ev": 3.230}
{"bond": "C-S", "radicals_formed": "[CH3] + CC(=O)CC(F)C[S]", "bond_dissociation_enthalpy_ev": 3.209}

CN(C)C1CCC(S)C1

{"bond": "C-H", "radicals_formed": "CN(C)C1[CH]CC(S)C1 + [H]", "bond_dissociation_enthalpy_ev": 4.241}
{"bond": "C-H", "radicals_formed": "CN(C)C1[CH]C(S)CC1 + [H]", "bond_dissociation_enthalpy_ev": 4.229}
{"bond": "C-H", "radicals_formed": "CN(C)C1C[CH]C(S)C1 + [H]", "bond_dissociation_enthalpy_ev": 4.140}
{"bond": "C-H", "radicals_formed": "[CH2]N(C)C1CCC(S)C1 + [H]", "bond_dissociation_enthalpy_ev": 4.043}
{"bond": "C-H", "radicals_formed": "CN(C)C1CC[C](S)C1 + [H]", "bond_dissociation_enthalpy_ev": 3.935}
{"bond": "C-H", "radicals_formed": "CN(C)[C]1CCC(S)C1 + [H]", "bond_dissociation_enthalpy_ev": 3.899}
{"bond": "S-H", "radicals_formed": "CN(C)C1CCC([S])C1 + [H]", "bond_dissociation_enthalpy_ev": 3.795}
{"bond": "C-N", "radicals_formed": "[CH3] + C[N]C1CCC(S)C1", "bond_dissociation_enthalpy_ev": 3.414}
{"bond": "C-N", "radicals_formed": "C[N]C + SC1C[CH]CC1", "bond_dissociation_enthalpy_ev": 3.330}
{"bond": "C-S", "radicals_formed": "CN(C)C1C[CH]CC1 + [SH]", "bond_dissociation_enthalpy_ev": 3.109}

COc1cnco1

{"bond": "C-H", "radicals_formed": "COc1[c]nco1 + [H]", "bond_dissociation_enthalpy_ev": 5.203}
{"bond": "C-H", "radicals_formed": "COc1cn[c]o1 + [H]", "bond_dissociation_enthalpy_ev": 5.160}
{"bond": "C-O", "radicals_formed": "C[O] + [c]1cnco1", "bond_dissociation_enthalpy_ev": 4.748}
{"bond": "C-H", "radicals_formed": "[CH2]Oc1cnco1 + [H]", "bond_dissociation_enthalpy_ev": 4.314}
{"bond": "C-O", "radicals_formed": "[CH3] + [O]c1cnco1", "bond_dissociation_enthalpy_ev": 2.088}